Deprotonation enthalpies (computed, gas phase, 298.15 K, ±0.02 eV)

CC(=O)c1ccccc1-c1ccccc1

ion formed: atom, deprotonation enthalpy (eV)
[CH2-]C(=O)c1ccccc1-c1ccccc1: C, 15.602

N#CC(O)(CS)C(F)(F)F

N#CC(O)(C[S-])C(F)(F)F: S, 14.055

2-(4-aminophenyl)furan, Nc1ccc(-c2ccco2)cc1

[NH-]c1ccc(-c2ccco2)cc1: N, 15.584

CC(C)c1ccc(S(C)(=O)=O)cc1

[CH2-]S(=O)(=O)c1ccc(C(C)C)cc1: C, 15.802

CCc1cccc(C=CCC(C)=O)c1

CCc1cccc(C=C[CH-]C(C)=O)c1: C, 14.921
[CH2-]C(=O)CC=Cc1cccc(CC)c1: C, 15.601

OC(F)CCc1ccccc1

[O-]C(F)CCc1ccccc1: O, 15.345

O=[N+]([O-])C1CC(NS(=O)(=O)c2ncncc2F)CCS1

O=[N+]([O-])C1CC([N-]S(=O)(=O)c2ncncc2F)CCS1: N, 14.207
O=[N+]([O-])[C-]1CC(NS(=O)(=O)c2ncncc2F)CCS1: C, 14.685

Nc1cccc(Cc2ccccc2)n1

[NH-]c1cccc(Cc2ccccc2)n1: N, 15.584

COC1CCN(OC(C)=O)C(=O)C1

COC1[CH-]C(=O)N(OC(C)=O)CC1: C, 15.506
[CH2-]C(=O)ON1CCC(OC)CC1=O: C, 15.700

CC(=O)OC1CCCCC1CN

[CH2-]C(=O)OC1CCCCC1CN: C, 15.954
CC(=O)OC1CCCCC1C[NH-]: N, 16.962